Conformers, computed (gas phase, atoms numbered as in the SMILES, hydrogens last, from a machine-learned potential, ±0.1 kcal/mol):

COCCC(=S)Cl

conformer: shape | relative energy (kcal/mol)
1: C1-O2-C3-C4 -177°; O2-C3-C4-C5 59°; C3-C4-C5-S6 -121° | 0.00
2: C1-O2-C3-C4 -178°; O2-C3-C4-C5 -178°; C3-C4-C5-S6 -104° | 0.47
3: C1-O2-C3-C4 69°; O2-C3-C4-C5 53°; C3-C4-C5-S6 -110° | 0.56
4: C1-O2-C3-C4 177°; O2-C3-C4-C5 -62°; C3-C4-C5-S6 -71° | 0.84
5: C1-O2-C3-C4 80°; O2-C3-C4-C5 -179°; C3-C4-C5-S6 -100° | 1.33

14
COCCC(=S)Cl conformer 1, 0.00 kcal/mol
C 0.716 -1.617 -1.294
O 0.364 -0.312 -0.895
C 0.453 -0.157 0.500
C -0.019 1.242 0.845
C -1.430 1.503 0.403
S -1.909 2.646 -0.614
Cl -2.573 0.404 1.145
H 1.747 -1.852 -1.012
H 0.621 -1.661 -2.375
H 0.050 -2.358 -0.842
H 1.489 -0.283 0.837
H -0.163 -0.906 1.007
H 0.621 1.980 0.367
H 0.033 1.372 1.928

14
COCCC(=S)Cl conformer 2, 0.47 kcal/mol
C 2.103 1.053 -0.473
O 0.716 1.138 -0.233
C 0.152 -0.133 -0.027
C -1.344 0.069 0.172
C -2.034 -1.232 0.449
S -2.928 -2.071 -0.588
Cl -1.730 -1.810 2.071
H 2.309 0.482 -1.384
H 2.473 2.066 -0.593
H 2.620 0.576 0.365
H 0.329 -0.779 -0.895
H 0.596 -0.612 0.853
H -1.493 0.748 1.011
H -1.769 0.505 -0.728

14
COCCC(=S)Cl conformer 3, 0.56 kcal/mol
C 0.321 1.521 -1.100
O 0.231 1.276 0.288
C -0.776 0.358 0.627
C -0.471 -1.075 0.180
C 0.873 -1.531 0.660
S 2.164 -1.792 -0.257
Cl 0.924 -1.727 2.394
H 0.682 0.648 -1.647
H 1.029 2.333 -1.230
H -0.650 1.823 -1.505
H -1.735 0.659 0.190
H -0.862 0.394 1.711
H -0.489 -1.159 -0.905
H -1.241 -1.729 0.593

14
COCCC(=S)Cl conformer 4, 0.84 kcal/mol
C 2.029 0.792 -0.196
O 0.921 0.130 0.370
C -0.290 0.616 -0.152
C -1.425 -0.188 0.457
C -1.308 -1.642 0.081
S -1.581 -2.229 -1.392
Cl -0.813 -2.660 1.397
H 2.050 0.664 -1.282
H 2.924 0.354 0.235
H 2.006 1.862 0.032
H -0.309 0.508 -1.242
H -0.418 1.677 0.094
H -2.366 0.190 0.059
H -1.418 -0.074 1.538

COCCC(=S)c1cccs1

1: C1-O2-C3-C4 -176°; O2-C3-C4-C5 68°; C3-C4-C5-S6 82°; C4-C5-C7-C8 7° | 0.00
2: C1-O2-C3-C4 178°; O2-C3-C4-C5 176°; C3-C4-C5-S6 94°; C4-C5-C7-C8 -3° | 0.54
3: C1-O2-C3-C4 -180°; O2-C3-C4-C5 177°; C3-C4-C5-S6 89°; C4-C5-C7-C8 175° | 1.53